Enthalpies of isomers, calculated (isolated molecules, 298.15 K, machine-learned potential, ±0.02 eV):

**C12H14O3**

isomer,enthalpy above the lowest of these (eV)
CC(=O)COC(=O)CCc1ccccc1,0.000
O=C(CCc1ccccc1)OC[C@H]1CO1,1.216

**C13H15BrN4O5**

isomer,enthalpy above the lowest of these (eV)
COC(=O)n1cnnc1OC[C@H](C)[C@@H](Br)C(=O)Oc1cc[nH]c1,0.000
COC(=O)n1cnnc1OC[C@H](C)[C@H](Br)C(=O)Oc1cc[nH]c1,0.234